Conformers of FC(F)c1cccc(/C=C/Br)c1, computed (gas phase, atoms numbered as in the SMILES, hydrogens last, from a machine-learned potential, ±0.1 kcal/mol)

conformer	shape	ΔE (kcal/mol)
1	F1-C2-C4-C5 -35°; C7-C8-C9-C10 164°	0.00
2	F1-C2-C4-C5 -33°; C7-C8-C9-C10 -16°	0.10